Heats of reaction, calculated (gas phase, 298.15 K, ±0.8 kcal/mol)

{"reaction": "C=CCC(=O)Nc1cccc(C=O)c1 + CN (methylamine) → C=CCC(=O)Nc1cccc(C=NC)c1 + O (water)", "type": "imine formation with methylamine", "reaction_enthalpy_kcal_per_mol": -4.4, "delta_g_kcal_per_mol": -3.1, "log10_k": 2.3}
{"reaction": "C=CCC(=O)Nc1cccc(F)c1 + ClCl (chlorine) → C=CCC(=O)Nc1cccc(F)c1Cl + Cl (hydrogen chloride)", "type": "chlorination of the aromatic ring", "reaction_enthalpy_kcal_per_mol": -27.4, "delta_g_kcal_per_mol": -26.7, "log10_k": 19.6}
{"reaction": "C=CCC(=O)Nc1cccc(O)c1 + O (water) → C=CCC(=O)O + Nc1cccc(O)c1", "type": "hydrolysis of the C(=O)-N bond", "reaction_enthalpy_kcal_per_mol": 3.5, "delta_g_kcal_per_mol": 1.5, "log10_k": -1.1}
{"reaction": "C=CCC(=O)Nc1cccc(OC(C)=O)c1 + O (water) → C=CCC(=O)O + CC(=O)Oc1cccc(N)c1", "type": "hydrolysis of the C(=O)-N bond", "reaction_enthalpy_kcal_per_mol": 2.8, "delta_g_kcal_per_mol": 0.5, "log10_k": -0.4}
{"reaction": "C=CCC(=O)Nc1cccc(OC)c1 + ClCl (chlorine) → C=CCC(=O)Nc1cccc(OCCl)c1 + Cl (hydrogen chloride)", "type": "chlorination of a saturated carbon", "reaction_enthalpy_kcal_per_mol": -29.2, "delta_g_kcal_per_mol": -28.4, "log10_k": 20.8}
{"reaction": "C=CCC(=O)Nc1cccc(S(C)(=O)=O)c1 + O (water) → C=CCC(=O)O + CS(=O)(=O)c1cccc(N)c1", "type": "hydrolysis of the C(=O)-N bond", "reaction_enthalpy_kcal_per_mol": 2.5, "delta_g_kcal_per_mol": 0.4, "log10_k": -0.3}